**Calculated electron affinities of radicals (gas phase, 298.15 K, ±0.6 kcal/mol)**

| radical | anion | electron affinity (kcal/mol) |
| --- | --- | --- |
| CN(C)C=N[O] | CN(C)C=N[O-] | 32.0 |
| CS(=O)(=O)C1CC(C[NH])CCC1S | CS(=O)(=O)C1CC(C[NH-])CCC1S | 35.9 |
| CS(=O)(=O)[C]1CC(CN)CCC1S | CS(=O)(=O)[C-]1CC(CN)CCC1S | 51.9 |
| [CH2]S(=O)(=O)C1CC(CN)CCC1S | [CH2-]S(=O)(=O)C1CC(CN)CCC1S | 57.3 |
| CS(=O)(=O)C1CC(CN)CCC1[S] | CS(=O)(=O)C1CC(CN)CCC1[S-] | 64.0 |
| [O]C(=CC(F)F)CC1CO1 | [O-]C(=CC(F)F)CC1CO1 | 65.9 |